Calculated enthalpies of homolysis (isolated molecules, 298.15 K, ±0.5 kcal/mol)

C#Cc1nccc(C(C)(C)C)n1:

bond,radicals formed,enthalpy of homolysis (kcal/mol)
C-C,[C]#C + CC(C)(C)c1ccn[c]n1,132.7
C-C,C#Cc1n[c]ccn1 + C[C](C)C,97.0
C-C,C#Cc1nccc([C](C)C)n1 + [CH3],76.2
C-H,[C]#Cc1nccc(C(C)(C)C)n1 + [H],133.7
C-H,C#Cc1n[c]cc(C(C)(C)C)n1 + [H],106.7
C-H,C#Cc1nc[c]c(C(C)(C)C)n1 + [H],113.5
C-H,C#Cc1nccc(C([CH2])(C)C)n1 + [H],102.5

C#Cc1nccc(C(F)(F)F)n1:

bond,radicals formed,enthalpy of homolysis (kcal/mol)
C-C,[C]#C + FC(F)(F)c1ccn[c]n1,133.5
C-C,C#Cc1n[c]ccn1 + F[C](F)F,101.9
C-F,C#Cc1nccc([C](F)F)n1 + [F],117.7
C-H,[C]#Cc1nccc(C(F)(F)F)n1 + [H],134.2
C-H,C#Cc1n[c]cc(C(F)(F)F)n1 + [H],107.5
C-H,C#Cc1nc[c]c(C(F)(F)F)n1 + [H],116.2